Proton affinities, computed (isolated molecules, 298.15 K, machine-learned potential, ±0.5 kcal/mol)

**C=CC(CO)OC#N**

ion formed: atom; proton affinity (kcal/mol)
C=CC(CO)OC#[NH+]: N; 202.9
C=CC(C[OH2+])OC#N: O; 183.4

**C=CC(Cc1ccccc1)OC#N**

C=CC(Cc1ccccc1)OC#[NH+]: N; 207.0